**Calculated bond lengths and angles (isolated molecules, atoms numbered as in the SMILES, hydrogens last)**

**C[S@](=O)C[C@@](N)(C#N)S(C)(=O)=O**

bond	length (Å)
C1-S2	1.792
S2=O3	1.485
S2-C4	1.814
C4-C5	1.537
C5-N6	1.447
C5-C7	1.470
C7#N8	1.156
C5-S9	1.839
S9-C10	1.759
S9=O11	1.430
S9=O12	1.434
C1-H13	1.087
C1-H14	1.089
C1-H15	1.088
C4-H16	1.091
C4-H17	1.091
N6-H18	1.014
N6-H19	1.016
C10-H20	1.086
C10-H21	1.086
C10-H22	1.088

angle	value (degrees)
C1-S2-O3	107.0
C1-S2-C4	95.3
O3-S2-C4	106.5
S2-C4-C5	110.1
C4-C5-N6	116.6
C4-C5-C7	110.7
C4-C5-S9	105.3
N6-C5-C7	110.0
N6-C5-S9	106.3
C7-C5-S9	107.5
C5-C7-N8	178.8
C5-S9-C10	103.8
C5-S9-O11	107.7
C5-S9-O12	104.6

**C[S@](=O)C[C@](N)(C#N)c1ccc(C#N)cc1**

bond	length (Å)
C1-S2	1.795
S2=O3	1.488
S2-C4	1.832
C4-C5	1.542
C5-N6	1.454
C5-C7	1.484
C7#N8	1.157
C5-C9	1.529
C9:C10	1.395
C10:C11	1.387
C11:C12	1.396
C12-C13	1.435
C13#N14	1.158
C12:C15	1.395
C15:C16	1.388
C16:C9	1.393
C1-H17	1.087
C1-H18	1.086
C1-H19	1.089
C4-H20	1.089
C4-H21	1.090
N6-H22	1.012
N6-H23	1.016
C10-H24	1.080
C11-H25	1.080
C15-H26	1.080
C16-H27	1.081

angle	value (degrees)
C1-S2-O3	106.7
C1-S2-C4	98.9
O3-S2-C4	107.6
S2-C4-C5	116.5
C4-C5-N6	108.6
C4-C5-C7	110.4
C4-C5-C9	106.8
N6-C5-C7	112.4
N6-C5-C9	109.8
C7-C5-C9	108.7
C5-C7-N8	178.4
C5-C9-C10	118.6
C5-C9-C16	121.7
C10-C9-C16	119.6

**C[S@](=O)C[C@](N)(C#N)c1ccncc1**

bond	length (Å)
C1-S2	1.795
S2=O3	1.488
S2-C4	1.831
C4-C5	1.542
C5-N6	1.454
C5-C7	1.484
C7#N8	1.157
C5-C9	1.528
C9:C10	1.391
C10:C11	1.390
C11:N12	1.335
N12:C13	1.334
C13:C14	1.391
C14:C9	1.390
C1-H15	1.089
C1-H16	1.087
C1-H17	1.086
C4-H18	1.090
C4-H19	1.089
N6-H20	1.016
N6-H21	1.012
C10-H22	1.080
C11-H23	1.082
C13-H24	1.082
C14-H25	1.081

angle	value (degrees)
C1-S2-O3	106.7
C1-S2-C4	98.9
O3-S2-C4	107.6
S2-C4-C5	116.4
C4-C5-N6	108.6
C4-C5-C7	110.3
C4-C5-C9	106.6
N6-C5-C7	112.6
N6-C5-C9	109.8
C7-C5-C9	108.7
C5-C7-N8	178.6
C5-C9-C10	119.4
C5-C9-C14	122.5
C10-C9-C14	118.0

**C[S@](=O)C[C@@](N)(C#N)c1ccncc1**

bond	length (Å)
C1-S2	1.794
S2=O3	1.486
S2-C4	1.816
C4-C5	1.541
C5-N6	1.452
C5-C7	1.486
C7#N8	1.157
C5-C9	1.526
C9:C10	1.390
C10:C11	1.390
C11:N12	1.335
N12:C13	1.334
C13:C14	1.390
C14:C9	1.390
C1-H15	1.088
C1-H16	1.087
C1-H17	1.089
C4-H18	1.091
C4-H19	1.090
N6-H20	1.016
N6-H21	1.012
C10-H22	1.080
C11-H23	1.082
C13-H24	1.082
C14-H25	1.081

angle	value (degrees)
C1-S2-O3	106.7
C1-S2-C4	95.2
O3-S2-C4	106.9
S2-C4-C5	112.4
C4-C5-N6	108.4
C4-C5-C7	108.9
C4-C5-C9	107.4
N6-C5-C7	112.7
N6-C5-C9	110.3
C7-C5-C9	109.1
C5-C7-N8	179.2
C5-C9-C10	119.8
C5-C9-C14	122.1
C10-C9-C14	118.1

**CS[C@](N)(C#N)CB(O)O**

bond	length (Å)
C1-S2	1.799
S2-C3	1.852
C3-N4	1.445
C3-C5	1.472
C5#N6	1.157
C3-C7	1.531
C7-B8	1.590
B8-O9	1.357
B8-O10	1.360
C1-H11	1.088
C1-H12	1.087
C1-H13	1.088
N4-H14	1.012
N4-H15	1.012
C7-H16	1.095
C7-H17	1.090
O9-H18	0.964
O10-H19	0.960

angle	value (degrees)
C1-S2-C3	101.1
S2-C3-N4	114.9
S2-C3-C5	107.1
S2-C3-C7	106.4
N4-C3-C5	107.6
N4-C3-C7	109.8
C5-C3-C7	111.0
C3-C5-N6	177.3
C3-C7-B8	118.9
C7-B8-O9	125.8
C7-B8-O10	115.5
O9-B8-O10	118.7

**CS[C@](N)(C#N)C[N+](=O)[O-]**

bond	length (Å)
C1-S2	1.804
S2-C3	1.839
C3-N4	1.441
C3-C5	1.472
C5#N6	1.157
C3-C7	1.536
C7-N8	1.491
N8=O9	1.218
N8-O10	1.223
C1-H11	1.087
C1-H12	1.087
C1-H13	1.088
N4-H14	1.013
N4-H15	1.012
C7-H16	1.087
C7-H17	1.083

angle	value (degrees)
C1-S2-C3	101.9
S2-C3-N4	110.7
S2-C3-C5	108.3
S2-C3-C7	112.0
N4-C3-C5	109.2
N4-C3-C7	110.3
C5-C3-C7	106.1
C3-C5-N6	177.0
C3-C7-N8	110.9
C7-N8-O9	117.4
C7-N8-O10	117.1
O9-N8-O10	125.5